Proton affinities, computed (isolated molecules, 298.15 K, ±1.9 kJ/mol)

**CC(CCc1ccccc1)S(C)(=O)=O**

| ion formed | atom | proton affinity (kJ/mol) |
| --- | --- | --- |
| CC(CCc1ccccc1)S(C)(=O)=[OH+] | O | 856.1 |

**CC(CCl)OS(=O)(=O)O**

| ion formed | atom | proton affinity (kJ/mol) |
| --- | --- | --- |
| CC(CCl)OS(=O)(O)=[OH+] | O | 774.2 |
| CC(CCl)[OH+]S(=O)(=O)O | O | 715.7 |
| CC(CCl)OS(=O)(=O)[OH2+] | O | 715.5 |

**CC(CCl)S(C)(=O)=O**

| ion formed | atom | proton affinity (kJ/mol) |
| --- | --- | --- |
| CC(CCl)S(C)(=O)=[OH+] | O | 820.0 |

**CC(CF)C(N)=O**

| ion formed | atom | proton affinity (kJ/mol) |
| --- | --- | --- |
| CC(CF)C(N)=[OH+] | O | 880.6 |

**CC(CF)N[N+](=O)[O-]**

| ion formed | atom | proton affinity (kJ/mol) |
| --- | --- | --- |
| CC(CF)[NH2+][N+](=O)[O-] | N | 785.1 |